## Computed bonds broken and formed (isolated molecules, 298.15 K, bond dissociation enthalpies in kcal/mol, ±0.8 kcal/mol)

CSCC1(C(F)F)CC(OCc2cccnc2O)NC1[Si](C)(C)C + ClCl -> Cl + CSCC1(C(F)F)CC(OCc2ccc(Cl)nc2O)NC1[Si](C)(C)C; broken H-C in CSCC1(C(F)F)CC(OCc2cccnc2O)NC1[Si](C)(C)C 109.0, Cl-Cl in ClCl 57.8; formed H-Cl in Cl 103.0, C-Cl in CSCC1(C(F)F)CC(OCc2ccc(Cl)nc2O)NC1[Si](C)(C)C 95.1; ΔH 166.8 - 198.1 = -31.3 kcal/mol